One bond to hydrogen stretched or pressed: calculated positions (bohr) and forces (hartree/bohr, ±0.00018); atoms in the order of the SMILES, hydrogens last

| molecule | bond | relaxed length (bohr) | length (bohr) | force on H, away from its neighbour (hartree/bohr) | energy above the relaxed shape (hartree) |
| --- | --- | --- | --- | --- | --- |
| C#CC/C(CC(N)=O)=N\C | N7–H16 | 1.900 | 2.279 | -0.0967 | 0.0225 |

# C#CC/C(CC(N)=O)=N\C

| atom | x (bohr) | y (bohr) | z (bohr) | Fx (hartree/bohr) | Fy (hartree/bohr) | Fz (hartree/bohr) |
| --- | --- | --- | --- | --- | --- | --- |
| C1 | 2.571 | 3.292 | -5.191 | 0.0001 | 0.0001 | -0.0003 |
| C2 | 1.561 | 2.982 | -3.175 | 0.0001 | 0.0000 | -0.0001 |
| C3 | 0.352 | 2.512 | -0.738 | -0.0006 | 0.0000 | 0.0002 |
| C4 | 0.229 | -0.307 | -0.187 | -0.0011 | 0.0001 | -0.0010 |
| C5 | -2.058 | -1.650 | -1.226 | 0.0002 | -0.0004 | 0.0003 |
| C6 | -4.207 | -1.499 | 0.683 | 0.0040 | -0.0007 | 0.0010 |
| N7 | -3.786 | -2.872 | 2.810 | 0.0830 | -0.0332 | 0.0150 |
| O8 | -6.110 | -0.261 | 0.324 | -0.0002 | -0.0005 | 0.0007 |
| N9 | 1.789 | -1.570 | 1.128 | 0.0001 | -0.0005 | 0.0010 |
| C10 | 3.996 | -0.320 | 2.188 | 0.0008 | -0.0002 | 0.0003 |
| H11 | 3.449 | 3.591 | -6.970 | 0.0000 | 0.0000 | 0.0001 |
| H12 | -1.578 | 3.243 | -0.780 | 0.0005 | -0.0003 | 0.0001 |
| H13 | 1.361 | 3.509 | 0.751 | 0.0001 | 0.0000 | 0.0000 |
| H14 | -2.705 | -0.778 | -2.968 | 0.0001 | 0.0002 | -0.0002 |
| H15 | -1.574 | -3.621 | -1.559 | -0.0001 | 0.0003 | 0.0000 |
| H16 | -1.684 | -3.647 | 3.227 | -0.0880 | 0.0354 | -0.0190 |
| H17 | -4.999 | -2.656 | 4.254 | 0.0014 | -0.0004 | 0.0020 |
| H18 | 4.723 | 1.208 | 1.010 | -0.0001 | -0.0002 | 0.0001 |
| H19 | 5.480 | -1.719 | 2.430 | -0.0002 | 0.0002 | -0.0001 |
| H20 | 3.538 | 0.433 | 4.053 | 0.0000 | 0.0001 | -0.0002 |